## Computed vibrations (gas phase, harmonic)

### O=C(N[C@@H]1CSC[C@@H]1C(F)(F)F)[C@@H]1CCCOCC1, C12H18F3NO2S

Frequencies (harmonic, cm-1): 10, 33, 56, 65, 71, 82, 107, 143, 164, 177, 211, 224, 242, 282, 301, 309, 340, 356, 367, 393, 426, 454, 490, 527, 531, 559, 567, 577, 665, 694, 700, 731, 752, 765, 771, 832, 857, 872, 909, 922, 938, 954, 960, 973, 1003, 1019, 1045, 1054, 1076, 1080, 1085, 1110, 1140, 1158, 1165, 1177, 1196, 1212, 1227, 1230, 1247, 1260, 1264, 1265, 1301, 1304, 1309, 1327, 1330, 1352, 1361, 1373, 1386, 1393, 1406, 1421, 1424, 1428, 1477, 1492, 1492, 1498, 1504, 1506, 1516, 1538, 1743, 2981, 3015, 3025, 3030, 3041, 3049, 3066, 3076, 3077, 3081, 3088, 3093, 3097, 3104, 3110, 3141, 3146, 3615
Zero-point energy: 190.3 kcal/mol
Entropy at 298.15 K (vibrations below 60 cm^-1 counted as 60): 576.3 J/(mol K)
Rotational constants (GHz): 0.584, 0.205, 0.177

### O=C(N[C@@H]1CSC[C@@H]1C(F)(F)F)[C@H]1CCCOCC1, C12H18F3NO2S

Frequencies (harmonic, cm-1): 14, 25, 39, 40, 52, 87, 101, 149, 167, 182, 187, 201, 241, 254, 294, 313, 328, 340, 365, 421, 439, 459, 498, 522, 532, 566, 577, 583, 663, 700, 716, 736, 754, 768, 788, 830, 853, 887, 910, 918, 928, 934, 950, 956, 1003, 1038, 1046, 1060, 1073, 1082, 1087, 1134, 1140, 1150, 1167, 1190, 1192, 1213, 1228, 1234, 1255, 1265, 1268, 1275, 1298, 1304, 1310, 1328, 1338, 1347, 1363, 1375, 1388, 1400, 1407, 1420, 1422, 1430, 1483, 1490, 1493, 1496, 1503, 1508, 1522, 1539, 1746, 2991, 3015, 3024, 3032, 3040, 3042, 3069, 3070, 3076, 3078, 3081, 3086, 3093, 3096, 3114, 3142, 3143, 3623
Zero-point energy: 190.3 kcal/mol
Entropy at 298.15 K (vibrations below 60 cm^-1 counted as 60): 580.5 J/(mol K)
Rotational constants (GHz): 0.551, 0.189, 0.170

### O=C(N[C@@H]1CSC[C@@H]2CCC[C@H]2C1)c1ccccn1, C15H20N2OS

Frequencies (harmonic, cm-1): 23, 29, 36, 50, 75, 108, 133, 150, 164, 201, 234, 267, 284, 297, 319, 364, 380, 410, 427, 460, 481, 517, 524, 584, 606, 626, 629, 707, 712, 747, 762, 763, 781, 802, 832, 846, 873, 877, 903, 927, 935, 955, 974, 983, 989, 1015, 1022, 1031, 1054, 1062, 1071, 1096, 1110, 1114, 1138, 1150, 1162, 1169, 1181, 1200, 1214, 1240, 1251, 1263, 1264, 1277, 1292, 1298, 1305, 1316, 1322, 1329, 1343, 1344, 1360, 1373, 1386, 1404, 1413, 1460, 1469, 1471, 1485, 1493, 1499, 1502, 1521, 1562, 1618, 1642, 1735, 2977, 3009, 3025, 3031, 3036, 3038, 3046, 3064, 3074, 3085, 3086, 3088, 3094, 3114, 3116, 3179, 3196, 3213, 3225, 3585
Zero-point energy: 208.8 kcal/mol
Entropy at 298.15 K (vibrations below 60 cm^-1 counted as 60): 557.6 J/(mol K)
Rotational constants (GHz): 0.623, 0.174, 0.147

### O=C(N[C@@H]1CSC[C@H]2CCC[C@H]2C1)c1ccccn1, C15H20N2OS

Frequencies (harmonic, cm-1): 23, 30, 41, 61, 79, 130, 158, 170, 194, 204, 243, 278, 297, 326, 333, 347, 407, 415, 437, 460, 499, 519, 546, 566, 584, 621, 629, 707, 712, 737, 751, 762, 794, 833, 859, 868, 871, 880, 918, 927, 942, 945, 952, 982, 988, 1015, 1022, 1028, 1031, 1058, 1062, 1069, 1106, 1111, 1139, 1142, 1162, 1169, 1183, 1194, 1211, 1218, 1252, 1255, 1264, 1276, 1284, 1303, 1307, 1321, 1327, 1342, 1347, 1353, 1360, 1371, 1376, 1392, 1406, 1469, 1474, 1481, 1492, 1496, 1502, 1507, 1513, 1562, 1618, 1642, 1736, 2999, 3021, 3028, 3038, 3040, 3042, 3055, 3060, 3078, 3089, 3092, 3096, 3100, 3106, 3118, 3178, 3196, 3213, 3225, 3589
Zero-point energy: 209.2 kcal/mol
Entropy at 298.15 K (vibrations below 60 cm^-1 counted as 60): 549.3 J/(mol K)
Rotational constants (GHz): 0.647, 0.174, 0.145

### O=C(N[C@@H]1CSC[C@@H]2CCCC[C@@H]21)[C@@H]1CCNC1, C14H24N2OS

Frequencies (harmonic, cm-1): 18, 41, 55, 82, 90, 100, 121, 161, 183, 209, 218, 260, 282, 287, 319, 336, 362, 381, 397, 451, 473, 518, 563, 595, 618, 652, 668, 721, 754, 764, 773, 793, 831, 848, 858, 868, 898, 904, 904, 924, 933, 950, 955, 970, 993, 1001, 1011, 1037, 1054, 1072, 1095, 1105, 1115, 1127, 1128, 1142, 1161, 1164, 1185, 1191, 1208, 1228, 1235, 1247, 1251, 1269, 1272, 1288, 1301, 1310, 1313, 1314, 1319, 1343, 1349, 1354, 1362, 1373, 1378, 1388, 1390, 1397, 1403, 1417, 1436, 1469, 1474, 1493, 1498, 1502, 1506, 1514, 1517, 1532, 1568, 1735, 2983, 2988, 3012, 3025, 3028, 3030, 3034, 3038, 3044, 3048, 3064, 3073, 3077, 3077, 3085, 3089, 3096, 3099, 3100, 3117, 3121, 3133, 3510, 3536
Zero-point energy: 235.9 kcal/mol
Entropy at 298.15 K (vibrations below 60 cm^-1 counted as 60): 552.0 J/(mol K)
Rotational constants (GHz): 0.596, 0.245, 0.196